Isomers, calculated (isolated molecules, 298.15 K)

C11H17ClN2O2 (±0.3 kcal/mol):

isomer: ΔH relative to the lowest isomer listed (kcal/mol)
- CCOC[C@@H](C)c1ncoc1N[C@H]1C[C@@H]1Cl: 0.0
- CCOC[C@@H](C)c1ncoc1N[C@@H]1C[C@@H]1Cl: 1.2
- CCOC[C@@H](C)c1ncoc1N[C@@H]1C[C@H]1Cl: 0.6
- CCOC[C@@H](C)c1ncoc1N[C@H]1C[C@H]1Cl: 0.9

C10H11F3O (±0.6 kcal/mol):

- C=C[C@@H](C#CC)OC/C=C/C(F)(F)F: 81.6
- CC(C)c1ccc(OC(F)(F)F)cc1: 2.5
- C=C(C)/C=C/C=C/C=C\OC(F)(F)F: 45.1
- OCCCc1ccc(C(F)(F)F)cc1: 4.9
- CCc1oc(C2CC2)cc1C(F)(F)F: 32.9
- OCCCc1cccc(C(F)(F)F)c1: 4.8
- O[C@@H](Cc1ccccc1)CC(F)(F)F: 0.0
- FC(F)(F)[C@@H]1CC[C@@H](c2ccco2)C1: 12.0
- Cc1ccc(COCC(F)(F)F)cc1: 13.2
- COCc1cccc(CC(F)(F)F)c1: 12.6
- FC(F)(F)CCCOc1ccccc1: 7.7
- C#CC/C=C/CO[C@@H](C=C)C(F)(F)F: 84.5

C8H9F4NO (±0.6 kcal/mol):

- N#C[C@@H]1CC[C@H](F)[C@@H](OC(F)(F)F)C1: 0.0
- N#C[C@@]1(COC(F)(F)F)CCC[C@@H]1F: 7.8

C3H8ClNO2 (±0.17 kcal/mol):

- NC[C@@H](O)[C@H](O)Cl: 1.6
- NC[C@@H](O)[C@@H](O)Cl: 0.0

C5H6FNO2 (±0.19 kcal/mol):

- O=C(O)C/C=C/C=N/F: 0.0
- O=C(O)C/C=C\C=N/F: 2.2
- O=C(O)C/C=C/C=N\F: 0.2
- O=C(O)C/C=C\C=N\F: 1.7

C10H10F2 (±0.2 kcal/mol):

- FC/C=C/Cc1ccc(F)cc1: 0.0
- FC/C=C\Cc1ccc(F)cc1: 1.7

C6H15NOSi (±0.4 kcal/mol):

- C[Si](C)(C)C/N=C/CO: 0.0
- C[Si](C)(C)CO/C=C\N: 10.2

C7H12O2S (±0.2 kcal/mol):

- C=CC/C=C\OC[S@@](C)=O: 0.0
- C=CC/C=C/OC[S@@](C)=O: 0.8